Relaxed molecules: computed positions (bohr); atoms in no particular order

18
C8H8Cl2
Cl -1.149 6.275 3.666
H -1.874 6.134 -0.678
H 2.618 -0.658 -3.883
C -1.088 2.313 0.407
C -1.382 0.341 2.129
C -2.290 4.831 0.846
H -2.497 0.631 3.817
C 2.373 -4.912 -1.010
C -0.243 -1.971 1.673
C 1.492 -0.390 -2.197
C 0.355 1.940 -1.753
H 0.599 3.466 -3.092
H 2.827 -5.886 0.744
C 1.203 -2.378 -0.500
H 4.098 -4.727 -2.113
H -0.475 -3.492 3.022
Cl -5.646 4.591 0.996
H 1.075 -6.111 -2.069

Bonds of each atom but hydrogen, with their lengths:
Cl1: C6 3.367
C4: C5 2.634, C6 2.825, C11 2.624
C5: C4 2.634, H7 2.044, C9 2.617
C6: Cl1 3.367, H2 2.048, C4 2.825, Cl17 3.368
C8: H13 2.057, C14 2.837, H15 2.056, H18 2.060
C9: C5 2.617, C14 2.642, H16 2.046
C10: H3 2.045, C11 2.630, C14 2.630
C11: C4 2.624, C10 2.630, H12 2.045
C14: C8 2.837, C9 2.642, C10 2.630
Cl17: C6 3.368

Aromatic bonds: C4:C5, C4:C11, C5:C9, C9:C14, C10:C11, C10:C14

SMILES: Cc1ccc(C(Cl)Cl)cc1

Atoms in the order of the SMILES: C8, C14, C9, C5, C4, C6, Cl17, Cl1, C11, C10


24
C11H10FNO
C 2.042 1.076 5.122
N 1.218 5.351 -7.909
H 3.231 -1.812 -1.784
H 3.242 2.459 6.024
C -0.182 0.334 6.271
C -1.794 -1.421 5.192
H -2.757 -1.989 -4.892
H -3.514 -1.939 6.159
H 4.384 0.592 1.859
O -0.265 -3.430 -2.431
H -3.456 2.208 -6.013
C 1.826 -2.968 -0.808
F -0.805 1.354 8.508
C -1.274 -1.402 -3.612
C -0.194 4.339 -6.587
C 2.660 0.014 2.797
C -1.946 3.030 -4.880
H -2.373 -3.838 1.996
H -2.803 4.452 -3.657
H 2.636 -4.830 -0.482
C 1.088 -1.763 1.663
C -0.636 1.024 -3.357
H 0.815 1.633 -2.057
C -1.139 -2.471 2.879

Bonds of each atom but hydrogen, with their lengths:
C1: H4 2.041, C5 2.611, C16 2.630
N2: C15 2.183
C5: C1 2.611, C6 2.616, F13 2.536
C6: C5 2.616, H8 2.040, C24 2.623
O10: C12 2.687, C14 2.555
C12: H3 2.065, O10 2.687, H20 2.057, C21 2.846
F13: C5 2.536
C14: H7 2.045, O10 2.555, C22 2.521
C15: N2 2.183, C17 2.774
C16: C1 2.630, H9 2.046, C21 2.630
C17: H11 2.059, C15 2.774, H19 2.062, C22 2.839
C21: C12 2.846, C16 2.630, C24 2.634
C22: C14 2.521, C17 2.839, H23 2.041
C24: C6 2.623, H18 2.042, C21 2.634

Double bond: C14=C22
Triple bond: N2#C15
Aromatic bonds: C1:C5, C1:C16, C5:C6, C6:C24, C16:C21, C21:C24

SMILES: N#CC/C=C/OCc1ccc(F)cc1

Atoms in the order of the SMILES: N2, C15, C17, C22, C14, O10, C12, C21, C16, C1, C5, F13, C6, C24


23
C10H10F2O
H 1.540 7.395 2.248
C -0.938 -4.681 1.435
H 4.241 -0.938 0.853
C -0.825 1.855 -1.860
F -3.364 -4.158 -2.212
C -1.425 -5.522 -1.218
H -3.455 4.507 -3.425
C -1.935 4.225 -2.091
H 3.518 3.191 2.634
H -1.503 0.302 -3.007
C 0.870 5.849 1.095
H 2.413 -2.099 -1.655
C -1.091 6.227 -0.612
C 0.848 -2.662 2.052
H 0.518 -1.694 3.831
F -2.160 -7.975 -1.211
C 1.148 1.459 -0.160
O 1.527 -5.260 2.356
H -1.950 8.071 -0.794
C 1.979 3.476 1.316
C 2.310 -1.123 0.153
H 0.212 -5.352 -2.446
H -2.481 -5.089 2.720

Bonds of each atom but hydrogen, with their lengths:
C2: C6 2.825, C14 2.765, O18 2.694, H23 2.049
C4: C8 2.627, H10 2.046, C17 2.634
F5: C6 2.571
C6: C2 2.825, F5 2.571, F16 2.561, H22 2.053
C8: C4 2.627, H7 2.042, C13 2.628
C11: H1 2.042, C13 2.627, C20 2.629
C13: C8 2.628, C11 2.627, H19 2.042
C14: C2 2.765, H15 2.052, O18 2.702, C21 2.848
F16: C6 2.561
C17: C4 2.634, C20 2.634, C21 2.849
O18: C2 2.694, C14 2.702
C20: H9 2.046, C11 2.629, C17 2.634
C21: H3 2.062, H12 2.057, C14 2.848, C17 2.849

Aromatic bonds: C4:C8, C4:C17, C8:C13, C11:C13, C11:C20, C17:C20

SMILES: FC(F)[C@H]1O[C@H]1Cc1ccccc1

Atoms in the order of the SMILES: F16, C6, F5, C2, O18, C14, C21, C17, C4, C8, C13, C11, C20


22
C8H11NO2
C 0.937 0.900 2.493
H 3.721 -3.165 2.103
O 3.410 0.693 1.527
H -0.776 3.927 -2.946
H 4.811 -1.238 4.632
H 0.807 4.746 1.254
H -2.291 -5.932 -3.306
C -1.289 0.013 -2.528
N -3.927 3.273 -0.494
C -1.004 -4.687 -4.319
O -4.182 3.916 3.907
C 4.684 -1.397 2.574
C -1.450 2.580 -1.545
H 6.576 -1.423 1.782
C -1.172 -2.113 -3.343
C -3.109 3.521 1.947
C -0.353 3.050 1.159
H -5.678 3.066 -1.206
H -0.105 -0.866 2.195
H 0.973 1.289 4.527
H -1.488 -4.743 -6.315
H 0.905 -5.416 -4.098

Bonds of each atom but hydrogen, with their lengths:
C1: O3 2.663, C17 2.840, H19 2.072, H20 2.071
O3: C1 2.663, C12 2.662
C8: C13 2.753, C15 2.280
N9: C13 2.779, C16 2.586, H18 1.902
C10: H7 2.057, C15 2.758, H21 2.055, H22 2.055
O11: C16 2.269
C12: H2 2.068, O3 2.662, H5 2.068, H14 2.051
C13: H4 2.057, C8 2.753, N9 2.779, C17 2.956
C15: C8 2.280, C10 2.758
C16: N9 2.586, O11 2.269, C17 2.905
C17: C1 2.840, H6 2.057, C13 2.956, C16 2.905

Double bond: O11=C16
Triple bond: C8#C15

SMILES: CC#C[C@H]1NC(=O)[C@H]1COC

Atoms in the order of the SMILES: C10, C15, C8, C13, N9, C16, O11, C17, C1, O3, C12


22
C8H10O2S2
S -3.651 -0.679 1.184
C 1.136 -2.339 2.610
H 4.293 -0.854 -5.642
H -5.561 4.176 0.226
H -2.080 -1.720 5.076
H 1.700 -3.825 -2.581
C 4.899 1.617 -2.459
C -1.166 -0.824 3.460
C 2.515 -1.209 0.415
H -1.188 1.183 -2.219
C -4.015 3.836 -1.065
H -3.542 5.268 -2.441
C 2.619 -2.095 -2.008
H 2.397 -2.526 4.232
H 6.010 3.133 -3.233
H -0.705 1.120 3.968
C -2.735 1.676 -0.979
O -3.695 -3.048 -0.141
C 3.991 -0.477 -3.662
S 4.101 1.619 0.679
H 0.521 -4.231 2.081
O -5.850 0.202 2.500

Bonds of each atom but hydrogen, with their lengths:
S1: C8 3.373, C17 3.326, O18 2.715, O22 2.710
C2: C8 2.884, C9 2.828, H14 2.063, H21 2.059
C7: H15 2.033, C19 2.580, S20 3.238
C8: S1 3.373, C2 2.884, H5 2.061, H16 2.061
C9: C2 2.828, C13 2.582, S20 3.253
C11: H4 2.043, H12 2.042, C17 2.512
C13: H6 2.041, C9 2.582, C19 2.690
C17: S1 3.326, H10 2.043, C11 2.512
O18: S1 2.715
C19: H3 2.038, C7 2.580, C13 2.690
S20: C7 3.238, C9 3.253
O22: S1 2.710

Double bonds: S1=O18, S1=O22, C11=C17
Aromatic bonds: C7:C19, C7:S20, C9:C13, C9:S20, C13:C19

SMILES: C=CS(=O)(=O)CCc1cccs1

Atoms in the order of the SMILES: C11, C17, S1, O18, O22, C8, C2, C9, C13, C19, C7, S20


26
C7H13N3O3
H 5.104 1.402 -1.679
H -3.318 2.999 0.885
C -1.076 2.939 -2.378
O 0.478 5.757 1.535
C 3.205 0.901 -2.275
H -4.365 -2.792 2.619
H -1.613 4.888 -2.735
C 3.263 -2.032 1.225
H 3.146 0.749 -4.324
H 0.791 -5.307 1.094
O 4.702 -0.670 2.403
H -6.955 -2.263 0.607
C -5.314 -1.376 1.466
C 2.040 4.376 0.561
H 3.683 -5.717 2.746
H -5.917 0.181 2.659
H 3.988 4.193 1.236
O -2.768 -2.066 -2.197
H 1.257 -3.923 4.126
N -2.860 1.897 -0.596
N 1.516 2.911 -1.493
H -1.192 1.842 -4.109
N 2.584 -1.528 -1.214
C 2.153 -4.406 2.341
C -3.539 -0.567 -0.605
H 1.014 -2.383 -1.893

Bonds of each atom but hydrogen, with their lengths:
C3: H7 2.053, N20 2.728, N21 2.739, H22 2.053
O4: C14 2.301
C5: H1 2.052, H9 2.055, N21 2.739, N23 2.722
C8: O11 2.305, N23 2.581, C24 2.848
O11: C8 2.305
C13: H6 2.058, H12 2.054, H16 2.052, C25 2.845
C14: O4 2.301, H17 2.070, N21 2.577
O18: C25 2.319
N20: H2 1.902, C3 2.728, C25 2.556
N21: C3 2.739, C5 2.739, C14 2.577
N23: C5 2.722, C8 2.581, H26 1.912
C24: C8 2.848, H10 2.055, H15 2.055, H19 2.055
C25: C13 2.845, O18 2.319, N20 2.556

Double bonds: O4=C14, C8=O11, O18=C25

SMILES: CC(=O)NCN(C=O)CNC(C)=O

Atoms in the order of the SMILES: C24, C8, O11, N23, C5, N21, C14, O4, C3, N20, C25, C13, O18


30
C12H16O2
H -3.234 1.625 -6.011
H 2.677 7.492 -4.320
C 0.514 0.279 -4.858
C -0.520 -0.289 1.165
C -4.178 -2.951 1.085
H -5.925 -3.542 0.199
H 3.257 7.150 -1.031
H 0.582 1.241 0.380
C -2.246 0.745 -4.442
C -2.730 -1.045 -0.050
H 3.994 2.250 -5.637
C 0.268 -1.426 3.409
C 1.649 -3.821 7.901
C 2.044 2.693 -5.089
H 3.314 -4.079 6.714
H 1.526 -1.844 8.480
C -3.622 0.129 -2.411
C 3.423 6.232 -2.860
O 2.033 3.967 -2.747
H -4.520 -5.588 4.164
H 1.304 -0.891 -3.361
H 5.419 5.866 -3.262
H 1.983 -0.777 4.302
H 1.803 -5.013 9.563
C -3.414 -4.106 3.299
H 1.240 3.918 -6.556
O -0.573 -4.597 6.640
C -1.173 -3.351 4.472
H 0.746 -0.753 -6.634
H -5.640 0.483 -2.504

Bonds of each atom but hydrogen, with their lengths:
C3: C9 2.830, C14 2.867, H21 2.058, H29 2.067
C4: H8 2.042, C10 2.633, C12 2.636
C5: H6 2.046, C10 2.649, C25 2.611
C9: H1 2.052, C3 2.830, C17 2.529
C10: C4 2.633, C5 2.649, C17 2.784
C12: C4 2.636, H23 2.040, C28 2.629
C13: H15 2.061, H16 2.064, H24 2.051, O27 2.670
C14: C3 2.867, H11 2.073, O19 2.666, H26 2.073
C17: C9 2.529, C10 2.784, H30 2.051
C18: H2 2.068, H7 2.053, O19 2.660, H22 2.069
O19: C14 2.666, C18 2.660
C25: C5 2.611, H20 2.042, C28 2.640
O27: C13 2.670, C28 2.572
C28: C12 2.629, C25 2.640, O27 2.572

Double bond: C9=C17
Aromatic bonds: C4:C10, C4:C12, C5:C10, C5:C25, C12:C28, C25:C28

SMILES: COCC/C=C\c1ccc(OC)cc1

Atoms in the order of the SMILES: C18, O19, C14, C3, C9, C17, C10, C4, C12, C28, O27, C13, C25, C5


29
C10H18O
C 2.286 1.934 3.126
H 5.489 -0.409 -0.424
H -4.702 -4.673 1.867
H -4.063 1.478 -1.744
H 1.149 2.149 4.841
H 4.894 -0.531 -3.701
H -0.085 4.263 -3.152
H -5.808 -0.017 0.679
C 4.021 -0.683 -1.847
C 3.642 4.384 2.663
H -4.862 -5.510 -1.355
H -0.908 2.749 0.788
H -1.880 -1.041 3.239
H 3.305 -2.605 -1.626
C -3.616 -4.781 0.115
H 3.681 0.459 3.466
C -2.585 -2.186 -0.587
H 0.626 -2.694 1.848
H -6.047 -1.090 -2.469
C 1.400 2.876 -3.381
C -0.806 -1.249 1.481
H -2.095 -6.140 0.399
C 1.947 1.227 -1.552
C -4.744 -0.339 -1.060
C 0.522 1.262 0.921
O 5.906 4.646 2.777
H 2.428 2.886 -5.149
H -1.502 -2.367 -2.339
H 2.418 6.006 2.174

Bonds of each atom but hydrogen, with their lengths:
C1: H5 2.069, C10 2.838, H16 2.058, C25 2.903
C9: H2 2.063, H6 2.055, H14 2.063, C23 2.835
C10: C1 2.838, O26 2.282, H29 2.090
C15: H3 2.064, H11 2.060, C17 2.879, H22 2.059
C17: C15 2.879, C21 2.884, C24 2.880, H28 2.068
C20: H7 2.045, C23 2.523, H27 2.045
C21: H13 2.071, C17 2.884, H18 2.067, C25 2.895
C23: C9 2.835, C20 2.523, C25 2.854
C24: H4 2.057, H8 2.064, C17 2.880, H19 2.061
C25: C1 2.903, H12 2.067, C21 2.895, C23 2.854
O26: C10 2.282

Double bonds: C10=O26, C20=C23

SMILES: C=C(C)[C@H](CC=O)CC(C)C

Atoms in the order of the SMILES: C20, C23, C9, C25, C1, C10, O26, C21, C17, C24, C15